A relaxed molecule, computed positions (Å). Atoms in the order of the SMILES, hydrogens last

26
C8H15O2P
C 3.648 0.603 -1.453
C 2.804 1.863 -1.533
C 1.519 1.821 -0.773
C 1.086 0.803 -0.025
C -0.207 0.902 0.680
O -0.962 1.843 0.642
O -0.439 -0.225 1.385
C -1.685 -0.282 2.102
P -2.989 -1.300 1.284
C -2.029 -2.838 0.996
C -2.940 -0.591 -0.406
H 3.107 -0.258 -1.844
H 3.932 0.383 -0.424
H 4.561 0.717 -2.035
H 3.379 2.722 -1.173
H 2.572 2.095 -2.576
H 0.882 2.698 -0.831
H 1.646 -0.112 0.101
H -2.061 0.727 2.257
H -1.453 -0.734 3.065
H -1.846 -3.341 1.945
H -2.618 -3.508 0.370
H -1.077 -2.636 0.506
H -3.294 0.437 -0.386
H -1.936 -0.613 -0.831
H -3.602 -1.175 -1.045

Bonds of each atom but hydrogen, with their lengths:
C1: C2 1.519, H12 1.089, H13 1.090, H14 1.089
C2: C1 1.519, C3 1.494, H15 1.095, H16 1.093
C3: C2 1.494, C4 1.335, H17 1.085
C4: C3 1.335, C5 1.476, H18 1.080
C5: C4 1.476, O6 1.207, O7 1.349
O6: C5 1.207
O7: C5 1.349, C8 1.439
C8: O7 1.439, P9 1.845, H19 1.088, H20 1.089
P9: C8 1.845, C10 1.836, C11 1.833
C10: P9 1.836, H21 1.090, H22 1.090, H23 1.090
C11: P9 1.833, H24 1.087, H25 1.090, H26 1.090

Double bonds: C3=C4, C5=O6

SMILES: CC/C=C/C(=O)OCP(C)C